## Calculated conformers (isolated molecules, atoms numbered as in the SMILES, hydrogens last, ±0.004 eV)

### COc1ccc(/C=C(/C)C=O)cc1

conformer,shape,relative energy (eV)
1,C1-O2-C3-C4 180°; C5-C6-C7-C8 -141°; C7-C8-C10-O11 -173°,0.000
2,C1-O2-C3-C4 -179°; C5-C6-C7-C8 -41°; C7-C8-C10-O11 172°,0.007
3,C1-O2-C3-C4 0°; C5-C6-C7-C8 -18°; C7-C8-C10-O11 22°,0.201

### COc1ccc(/C=C(/C)CCO)cc1

conformer,shape,relative energy (eV)
1,C1-O2-C3-C4 0°; C5-C6-C7-C8 41°; C7-C8-C10-C11 -110°; C8-C10-C11-O12 59°; C10-C11-O12-H28 -52°,0.000
2,C1-O2-C3-C4 1°; C5-C6-C7-C8 118°; C7-C8-C10-C11 -103°; C8-C10-C11-O12 56°; C10-C11-O12-H28 38°,0.091
3,C1-O2-C3-C4 -178°; C5-C6-C7-C8 -140°; C7-C8-C10-C11 -104°; C8-C10-C11-O12 -69°; C10-C11-O12-H28 -180°,0.097
4,C1-O2-C3-C4 179°; C5-C6-C7-C8 126°; C7-C8-C10-C11 -65°; C8-C10-C11-O12 -54°; C10-C11-O12-H28 67°,0.099
5,C1-O2-C3-C4 -179°; C5-C6-C7-C8 -139°; C7-C8-C10-C11 140°; C8-C10-C11-O12 -59°; C10-C11-O12-H28 -177°,0.117

### COc1ccc(/C=C(/C)OC(C)=O)cc1

conformer,shape,relative energy (eV)
1,C1-O2-C3-C4 0°; C5-C6-C7-C8 -157°; C7-C8-O10-C11 103°; C8-O10-C11-C12 -179°,0.000
2,C1-O2-C3-C4 1°; C5-C6-C7-C8 -24°; C7-C8-O10-C11 -104°; C8-O10-C11-C12 180°,0.005
3,C1-O2-C3-C4 0°; C5-C6-C7-C8 -28°; C7-C8-O10-C11 -102°; C8-O10-C11-C12 178°,0.005
4,C1-O2-C3-C4 -179°; C5-C6-C7-C8 -41°; C7-C8-O10-C11 112°; C8-O10-C11-C12 178°,0.018